Proton affinities (calculated, gas phase, 298.15 K, machine-learned potential, ±0.5 kcal/mol)

**C=CC1CC1S**

ion formed: atom; proton affinity (kcal/mol)
C=CC1CC1[SH2+]: S; 190.8

**OB(O)C1CCC(O)C1**

OB(O)C1CCC([OH2+])C1: O; 202.6
OB([OH2+])C1CCC(O)C1: O; 181.8

**C[Si](C)(C)C1CN1F**

C[Si](C)(C)C1C[NH+]1F: N; 204.7